# Reaction thermochemistry, calculated (gas phase, 298.15 K, from a machine-learned potential, ±1.8 kJ/mol)

{"reaction": "O=CCC=S + hydrogen, [H][H] -> OCCC=S", "type": "reverse of the loss of hydrogen from the alcohol", "reaction_enthalpy_kj_per_mol": -77}
{"reaction": "OC(Cl)CC=S + hydrogen chloride, Cl -> OCCC=S + chlorine, ClCl", "type": "reverse of the chlorination of a saturated carbon", "reaction_enthalpy_kj_per_mol": 140}
{"reaction": "OCC(Cl)C=S + hydrogen chloride, Cl -> OCCC=S + chlorine, ClCl", "type": "reverse of the chlorination of a saturated carbon", "reaction_enthalpy_kj_per_mol": 124}
{"reaction": "CC=S + ethanol, CCO -> OCCC=S + methane, C", "type": "reverse of the exchange of groups with methane", "reaction_enthalpy_kj_per_mol": -8}
{"reaction": "S=CCl + hydrogen bromide, Br -> S=CBr + hydrogen chloride, Cl", "type": "reverse of the exchange of bromine for chlorine", "reaction_enthalpy_kj_per_mol": -5}